Distorted molecules, calculated positions (Å) and forces (eV/Å, ±0.009). Atoms in the order of the SMILES, hydrogens last

**CC(=O)CC(=O)N(C)C[S@](C)=O**

Energy above the relaxed shape: 1.314 eV

atom x y z Fx Fy Fz
C1 0.872 2.382 -1.401 -1.906 -4.036 0.986
C2 0.953 0.739 -1.497 0.546 3.712 0.935
O3 0.343 0.185 -2.357 -0.273 -1.330 -0.525
C4 1.927 0.072 -0.464 -3.037 -0.701 -1.199
C5 1.345 0.183 0.945 1.461 -0.229 1.138
O6 1.861 0.932 1.760 -0.144 0.443 -0.390
N7 0.463 -0.766 1.387 -1.227 -0.574 -2.203
C8 -0.005 -0.664 2.791 0.812 -1.575 -1.287
C9 -0.450 -1.377 0.361 -1.889 -0.011 6.382
S10 -2.007 -0.333 0.306 2.094 2.291 1.094
C11 -2.435 -0.971 -1.225 -1.498 1.135 -2.607
O12 -1.445 1.096 0.140 -1.053 -2.087 0.107
H13 0.087 2.693 -2.079 -0.050 0.122 0.239
H14 1.799 2.671 -1.704 2.594 1.262 -0.813
H15 0.711 2.583 -0.344 -0.156 0.414 -0.200
H16 1.956 -0.984 -0.808 0.650 0.659 0.420
H17 2.818 0.646 -0.507 0.948 0.045 0.147
H18 -0.429 -1.655 3.005 -0.168 0.476 0.166
H19 0.884 -0.537 3.394 -0.057 0.241 0.162
H20 -0.699 0.134 2.914 -0.514 0.541 0.208
H21 -0.125 -1.452 -0.590 1.577 -0.196 -2.846
H22 -0.834 -2.342 0.811 0.641 0.742 -0.832
H23 -3.456 -0.577 -1.505 1.307 0.174 -0.012
H24 -1.636 -0.781 -1.980 -0.848 0.095 0.459
H25 -2.653 -1.999 -1.177 0.191 -1.614 0.467

**O=C(O)[C@H]1C(=O)NC(=O)[C@@H]1C(F)F**

Energy above the relaxed shape: 11.221 eV

atom x y z Fx Fy Fz
O1 -0.957 -2.463 0.849 4.224 2.504 -2.545
C2 0.142 -1.943 0.387 -4.341 -4.323 4.742
O3 1.239 -2.854 0.342 1.020 5.437 -4.381
C4 0.270 -0.424 0.296 7.892 -3.953 2.346
C5 1.216 -0.325 -1.013 -37.939 20.226 12.473
O6 2.061 -0.734 -1.268 35.445 -17.661 -11.292
N7 0.397 0.686 -1.598 1.891 2.774 -6.254
C8 -0.698 1.196 -0.934 -4.155 3.767 -8.236
O9 -1.591 1.977 -1.708 4.859 -3.937 5.316
C10 -0.828 0.466 0.290 -5.435 -5.158 -1.762
C11 -1.065 1.189 1.435 3.030 5.464 3.365
F12 0.170 2.257 1.281 -0.544 -1.559 0.621
F13 -0.820 0.556 2.611 -1.164 1.074 -1.737
H14 1.944 -2.263 -0.481 -2.446 -2.848 3.767
H15 1.099 -0.120 1.172 -2.123 -0.916 -1.997
H16 0.686 1.145 -2.724 -1.481 -1.645 4.616
H17 -1.894 -0.407 0.233 2.638 2.483 -0.076
H18 -1.619 2.148 1.328 -1.371 -1.730 1.036

**O=C(O)C/C=C\C(=O)OCc1ccncc1**

Energy above the relaxed shape: 0.568 eV

atom x y z Fx Fy Fz
O1 0.560 3.067 4.299 -1.215 1.047 -2.015
C2 -0.015 3.239 3.217 1.188 -2.726 1.037
O3 -0.372 4.388 2.677 0.900 2.402 1.962
C4 -0.399 2.078 2.255 0.298 0.358 2.393
C5 -0.024 0.736 2.851 -0.595 -0.283 -1.825
C6 -0.159 -0.452 2.202 0.407 1.965 0.616
C7 -0.686 -0.542 0.854 -1.605 0.843 -1.338
O8 -1.179 0.403 0.218 1.038 -1.916 0.821
O9 -0.679 -1.834 0.415 -0.031 0.876 -0.206
C10 -1.196 -2.033 -0.935 2.706 -0.137 0.614
C11 -0.141 -1.675 -1.955 0.195 -0.595 0.033
C12 -0.255 -0.528 -2.719 0.004 0.149 0.092
C13 0.757 -0.245 -3.642 -0.910 0.327 0.153
N14 1.804 -1.020 -3.847 0.269 0.419 -0.323
C15 1.896 -2.108 -3.099 1.467 -1.773 -0.164
C16 0.981 -2.521 -2.162 -1.654 2.420 -0.221
H17 -0.047 5.096 3.345 -0.823 -1.426 -1.568
H18 -1.463 2.190 2.141 -0.448 -0.203 -0.430
H19 0.076 2.255 1.323 0.233 0.113 -0.931
H20 0.410 0.772 3.816 0.292 -0.084 0.795
H21 0.206 -1.325 2.664 0.191 -0.963 0.375
H22 -2.052 -1.478 -1.066 -1.913 1.212 -0.246
H23 -1.382 -3.071 -0.945 -0.377 -1.099 -0.150
H24 -1.097 0.154 -2.575 0.336 -0.234 -0.090
H25 0.653 0.650 -4.238 0.244 0.057 -0.160
H26 2.774 -2.766 -3.292 -0.628 0.673 0.113
H27 1.070 -3.365 -1.561 0.434 -1.421 0.663